**Calculated proton affinities (gas phase, 298.15 K, from a machine-learned potential, ±0.4 kcal/mol)**

BrC1CCN1:

ion formed: atom | proton affinity (kcal/mol)
BrC1CC[NH2+]1: N | 213.5

C#CC1CCN1:

C#CC1CC[NH2+]1: N | 222.7